## Conformers, computed (gas phase, atoms numbered as in the SMILES, hydrogens last, ±0.4 kJ/mol)

### C#C[C@H]1CC[C@H](CN)[C@@]2(OC(F)(F)F)CCS[C@]2(SC)C1

| conformer | shape | energy above the lowest (kJ/mol) |
| --- | --- | --- |
| 1 | C5-C6-C7-N8 58°; C6-C7-N8-H31 -80°; C6-C9-O10-C11 66°; C9-O10-C11-F12 -79°; S17-C18-S19-C20 56° | 0.0 |
| 2 | C5-C6-C7-N8 147°; C6-C7-N8-H31 -71°; C6-C9-O10-C11 147°; C9-O10-C11-F12 -176°; S17-C18-S19-C20 54° | 0.9 |
| 3 | C5-C6-C7-N8 62°; C6-C7-N8-H31 53°; C6-C9-O10-C11 64°; C9-O10-C11-F12 -82°; S17-C18-S19-C20 54° | 1.8 |
| 4 | C5-C6-C7-N8 56°; C6-C7-N8-H31 -65°; C6-C9-O10-C11 148°; C9-O10-C11-F12 -177°; S17-C18-S19-C20 54° | 4.6 |
| 5 | C5-C6-C7-N8 58°; C6-C7-N8-H31 71°; C6-C9-O10-C11 148°; C9-O10-C11-F12 64°; S17-C18-S19-C20 55° | 5.6 |

### C#C[C@H]1CC[C@H](CN)[C@@]2(OC(F)(F)F)CCS[C@@]2(SC)C1

| conformer | shape | energy above the lowest (kJ/mol) |
| --- | --- | --- |
| 1 | C5-C6-C7-N8 73°; C6-C7-N8-H31 -64°; C6-C9-O10-C11 93°; C9-O10-C11-F12 -47°; S17-C18-S19-C20 163° | 0.0 |
| 2 | C5-C6-C7-N8 49°; C6-C7-N8-H31 -80°; C6-C9-O10-C11 81°; C9-O10-C11-F12 79°; S17-C18-S19-C20 -53° | 3.8 |
| 3 | C5-C6-C7-N8 65°; C6-C7-N8-H31 -171°; C6-C9-O10-C11 48°; C9-O10-C11-F12 44°; S17-C18-S19-C20 -45° | 5.7 |
| 4 | C5-C6-C7-N8 70°; C6-C7-N8-H31 74°; C6-C9-O10-C11 91°; C9-O10-C11-F12 -46°; S17-C18-S19-C20 -56° | 7.3 |
| 5 | C5-C6-C7-N8 70°; C6-C7-N8-H31 -62°; C6-C9-O10-C11 115°; C9-O10-C11-F12 -51°; S17-C18-S19-C20 53° | 11.4 |

### CCOc1cccc(OC(C)=O)c1

| conformer | shape | energy above the lowest (kJ/mol) |
| --- | --- | --- |
| 1 | C1-C2-O3-C4 -176°; C2-O3-C4-C5 175°; C7-C8-O9-C10 -127°; C8-O9-C10-C11 179° | 0.0 |
| 2 | C1-C2-O3-C4 180°; C2-O3-C4-C5 2°; C7-C8-O9-C10 -65°; C8-O9-C10-C11 180° | 1.1 |
| 3 | C1-C2-O3-C4 180°; C2-O3-C4-C5 -179°; C7-C8-O9-C10 75°; C8-O9-C10-C11 -179° | 1.2 |
| 4 | C1-C2-O3-C4 -180°; C2-O3-C4-C5 0°; C7-C8-O9-C10 104°; C8-O9-C10-C11 -179° | 1.5 |
| 5 | C1-C2-O3-C4 80°; C2-O3-C4-C5 180°; C7-C8-O9-C10 -125°; C8-O9-C10-C11 -179° | 4.9 |

### NC(=O)[C@H]1CCOC1

| conformer | shape | energy above the lowest (kJ/mol) |
| --- | --- | --- |
| 1 | H9-N1-C2-O3 5°; N1-C2-C4-C5 -69°; hydrogen bond N1-H···O7 2.15 Å | 0.0 |
| 2 | H9-N1-C2-O3 4°; N1-C2-C4-C5 142° | 4.8 |

### CO[C@H]1Cc2[nH]nc(B(O)OCc3cnc4nn[nH]c4c3)c21

| conformer | shape | energy above the lowest (kJ/mol) |
| --- | --- | --- |
| 1 | C1-O2-C3-C4 78°; N7-C8-B9-O10 -7°; C8-B9-O10-H30 2°; C8-B9-O11-C12 -6°; B9-O11-C12-C13 86°; hydrogen bond O10-H···N7 2.29 Å | 0.0 |
| 2 | C1-O2-C3-C4 -173°; N7-C8-B9-O10 -175°; C8-B9-O10-H30 180°; C8-B9-O11-C12 6°; B9-O11-C12-C13 90° | 14.3 |
| 3 | C1-O2-C3-C4 80°; N7-C8-B9-O10 17°; C8-B9-O10-H30 -4°; C8-B9-O11-C12 -151°; B9-O11-C12-C13 107° | 22.6 |
| 4 | C1-O2-C3-C4 -170°; N7-C8-B9-O10 0°; C8-B9-O10-H30 180°; C8-B9-O11-C12 -179°; B9-O11-C12-C13 175° | 35.5 |

### C=CO[C@H](/C=C/C(F)F)C(=O)O

| conformer | shape | energy above the lowest (kJ/mol) |
| --- | --- | --- |
| 1 | C1-C2-O3-C4 0°; C2-O3-C4-C5 -168°; O3-C4-C5-C6 -2°; C5-C6-C7-F8 -124°; O3-C4-C10-O11 21° | 0.0 |
| 2 | C1-C2-O3-C4 11°; C2-O3-C4-C5 -86°; O3-C4-C5-C6 -1°; C5-C6-C7-F8 -127°; O3-C4-C10-O11 -180° | 2.0 |
| 3 | C1-C2-O3-C4 0°; C2-O3-C4-C5 -173°; O3-C4-C5-C6 131°; C5-C6-C7-F8 -10°; O3-C4-C10-O11 -143° | 2.8 |
| 4 | C1-C2-O3-C4 -8°; C2-O3-C4-C5 -163°; O3-C4-C5-C6 2°; C5-C6-C7-F8 -126°; O3-C4-C10-O11 -159° | 3.3 |
| 5 | C1-C2-O3-C4 8°; C2-O3-C4-C5 -83°; O3-C4-C5-C6 -5°; C5-C6-C7-F8 -124°; O3-C4-C10-O11 8° | 5.0 |